## Calculated conformers (isolated molecules, atoms numbered as in the SMILES, hydrogens last, machine-learned potential, ±0.004 eV)

### COCc1cccc(/C=C/C(F)(F)F)c1

conformer: shape | relative energy (eV)
- 1: C1-O2-C3-C4 70°; O2-C3-C4-C5 -144°; C7-C8-C9-C10 171°; C9-C10-C11-F12 -121° | 0.000
- 2: C1-O2-C3-C4 -69°; O2-C3-C4-C5 137°; C7-C8-C9-C10 173°; C9-C10-C11-F12 -119° | 0.001
- 3: C1-O2-C3-C4 -180°; O2-C3-C4-C5 -175°; C7-C8-C9-C10 -177°; C9-C10-C11-F12 1° | 0.003
- 4: C1-O2-C3-C4 69°; O2-C3-C4-C5 -140°; C7-C8-C9-C10 -10°; C9-C10-C11-F12 0° | 0.003
- 5: C1-O2-C3-C4 -69°; O2-C3-C4-C5 -46°; C7-C8-C9-C10 -9°; C9-C10-C11-F12 122° | 0.006

### COCc1cccc(/C=C\C(F)(F)F)c1

- 1: C1-O2-C3-C4 67°; O2-C3-C4-C5 57°; C7-C8-C9-C10 -145°; C9-C10-C11-F12 -86° | 0.000
- 2: C1-O2-C3-C4 -72°; O2-C3-C4-C5 153°; C7-C8-C9-C10 -142°; C9-C10-C11-F12 36° | 0.003
- 3: C1-O2-C3-C4 -69°; O2-C3-C4-C5 -44°; C7-C8-C9-C10 -147°; C9-C10-C11-F12 -85° | 0.007
- 4: C1-O2-C3-C4 68°; O2-C3-C4-C5 -135°; C7-C8-C9-C10 36°; C9-C10-C11-F12 -85° | 0.011
- 5: C1-O2-C3-C4 69°; O2-C3-C4-C5 -136°; C7-C8-C9-C10 -35°; C9-C10-C11-F12 -38° | 0.012

### COCc1cccc(/C=C\C(N)=O)c1

- 1: C1-O2-C3-C4 -67°; O2-C3-C4-C5 -60°; C7-C8-C9-C10 141°; C9-C10-C11-N12 -55°; C10-C11-N12-H25 173° | 0.000
- 2: C1-O2-C3-C4 -69°; O2-C3-C4-C5 -43°; C7-C8-C9-C10 -143°; C9-C10-C11-N12 54°; C10-C11-N12-H25 -172° | 0.001
- 3: C1-O2-C3-C4 69°; O2-C3-C4-C5 -139°; C7-C8-C9-C10 -38°; C9-C10-C11-N12 -52°; C10-C11-N12-H25 172° | 0.008
- 4: C1-O2-C3-C4 178°; O2-C3-C4-C5 -41°; C7-C8-C9-C10 141°; C9-C10-C11-N12 -52°; C10-C11-N12-H25 171° | 0.013
- 5: C1-O2-C3-C4 179°; O2-C3-C4-C5 -8°; C7-C8-C9-C10 -143°; C9-C10-C11-N12 54°; C10-C11-N12-H25 -16° | 0.013